A distorted molecule: calculated positions (nm) and forces (kJ/mol/nm, ±9); atoms in the order of the SMILES, hydrogens last

# C=C[C@@H](OC/C=C/Br)C1CCC1

Energy above the relaxed shape: 685.5 kJ/mol

atom,x (nm),y (nm),z (nm),Fx (kJ/mol/nm),Fy (kJ/mol/nm),Fz (kJ/mol/nm)
C1,-0.0750,0.1265,-0.2744,2170,694,3531
C2,-0.0685,0.0306,-0.1735,-2376,-2377,-4783
C3,0.0084,0.0237,-0.0441,-2637,4946,-1922
O4,-0.0778,0.0064,0.0559,-3105,-2234,4840
C5,-0.1823,0.0973,0.0861,-3911,-1718,-4078
C6,-0.3002,0.0438,0.1866,5381,2762,-545
C7,-0.2552,-0.0584,0.2596,-1407,807,-1484
Br8,-0.3631,-0.1250,0.3805,-2640,-1495,3489
C9,0.1091,-0.0769,-0.0464,2120,2412,4664
C10,0.2114,-0.0626,0.0843,-4810,-778,3339
C11,0.3312,-0.0870,0.0131,1389,-1267,-3014
C12,0.2263,-0.0248,-0.1137,5878,-6451,-4361
H13,-0.1281,0.1173,-0.3702,361,83,741
H14,-0.0111,0.2250,-0.2419,-1717,-2070,-1357
H15,-0.1320,-0.0815,-0.2110,1858,3131,1486
H16,0.0325,0.1327,-0.0234,1536,-749,-901
H17,-0.2630,0.0844,-0.0126,2264,1209,1706
H18,-0.1457,0.2015,0.0901,-382,-391,437
H19,-0.3597,0.1314,0.2184,-216,-1186,-122
H20,-0.1948,-0.1389,0.2347,1972,-229,-1084
H21,0.0672,-0.1721,-0.0302,56,-1490,-1337
H22,0.1959,0.0280,0.1371,319,2008,-706
H23,0.1819,-0.1154,0.1768,271,-1289,-505
H24,0.3490,-0.2019,-0.0005,-245,2077,-79
H25,0.4256,-0.0400,0.0502,-786,-137,-700
H26,0.2607,0.0666,-0.1434,-590,3148,441
H27,0.2550,-0.0756,-0.2226,-748,583,2302